## Reaction energies, computed (gas phase, 298.15 K, ±0.5 kcal/mol)

reaction	type	ΔH (kcal/mol)	ΔG (kcal/mol)
CC1CC1Br + ClCl (chlorine) -> ClCC1CC1Br + Cl (hydrogen chloride)	chlorination of a saturated carbon	-27.8	-27.5
CC1CC1Br + ClCl (chlorine) -> CC1CC1(Cl)Br + Cl (hydrogen chloride)	chlorination of a saturated carbon	-25.8	-25.2
CC1CC1Br + [H][H] (hydrogen) -> CCCCBr	opening of the three-membered ring with hydrogen	-37.1	-29.4
CC1CC1Br -> CC1=CC1 + Br (hydrogen bromide)	loss of hydrogen bromide	37.5	26.3
CC1CC1CCO + [H][H] (hydrogen) -> CCC(C)CCO	opening of the three-membered ring with hydrogen	-34.0	-26.3
CC1CC1CCO + [H][H] (hydrogen) -> CCCCCCO	opening of the three-membered ring with hydrogen	-33.5	-26.3
CC1CC1CCO + C (methane) -> CCC1CC1C + CO (methanol)	exchange of groups with methane	6.1	4.0
CC1CC1CCO -> CC1CC1CC=O + [H][H] (hydrogen)	loss of hydrogen from the alcohol	17.2	8.2
CCC1CC1C(C)(C)C + [H][H] (hydrogen) -> CCCC(C)C(C)(C)C	opening of the three-membered ring with hydrogen	-31.9	-24.1
CCC1CC1C(C)(C)C + ClCl (chlorine) -> CC(C)(C)C1CC1CCCl + Cl (hydrogen chloride)	chlorination of a saturated carbon	-29.5	-28.7
CCC1CC1C(C)(C)C + C (methane) -> CC(C)C (isobutane) + CCC1CC1C	exchange of groups with methane	4.7	2.7
CCC1CC1C(C)(C)C + ClCl (chlorine) -> CC(Cl)C1CC1C(C)(C)C + Cl (hydrogen chloride)	chlorination of a saturated carbon	-32.5	-31.8
CCC1CC1CCO + C (methane) -> CCC1CC1C + CCO (ethanol)	exchange of groups with methane	3.8	1.3
CCC1CC1CCO + [H][H] (hydrogen) -> CCC(C)CCCO	opening of the three-membered ring with hydrogen	-33.4	-26.1
CCC1CC1CCO + [H][H] (hydrogen) -> CCCC(C)CCO	opening of the three-membered ring with hydrogen	-33.4	-25.9
CCC1CC1CCO + ClCl (chlorine) -> CCC1(Cl)CC1CCO + Cl (hydrogen chloride)	chlorination of a saturated carbon	-30.7	-29.7
CCC1CC1CN + [H][H] (hydrogen) -> CCCC(C)CN	opening of the three-membered ring with hydrogen	-34.3	-26.6
CCC1CC1CN + C (methane) -> CCC1CC1C + CN (methylamine)	exchange of groups with methane	5.3	3.3
CCC1CC1CN + ClCl (chlorine) -> CCC1CC1(Cl)CN + Cl (hydrogen chloride)	chlorination of a saturated carbon	-31.3	-30.3
CCC1CC1CN + C (methane) -> CC (ethane) + CC1CC1CN	exchange of groups with methane	3.2	2.4
CN(C)C1CC1 (dimethylaminocyclopropane) + [H][H] (hydrogen) -> CCCN(C)C	opening of the three-membered ring with hydrogen	-34.4	-26.8
CN(C)C1CC1 (dimethylaminocyclopropane) + [H][H] (hydrogen) -> CC(C)N(C)C	opening of the three-membered ring with hydrogen	-35.1	-27.3
CN(C)C1CC1 (dimethylaminocyclopropane) + ClCl (chlorine) -> CN(C)C1CC1Cl + Cl (hydrogen chloride)	chlorination of a saturated carbon	-28.4	-28.1
CN(C)C1CC1 (dimethylaminocyclopropane) + ClCl (chlorine) -> CN(CCl)C1CC1 + Cl (hydrogen chloride)	chlorination of a saturated carbon	-34.5	-34.1
CN(C)C1CC1Br + ClCl (chlorine) -> CN(C)C1C(Cl)C1Br + Cl (hydrogen chloride)	chlorination of a saturated carbon	-26.0	-25.4
CN(C)C1CC1Br + N (ammonia) -> CN(C)C1CC1N + Br (hydrogen bromide)	exchange of bromine for amino	2.4	3.1
CN(C)C1CC1Br + ClCl (chlorine) -> CN(CCl)C1CC1Br + Cl (hydrogen chloride)	chlorination of a saturated carbon	-33.5	-32.9
CN(C)C1CC1Br + [H][H] (hydrogen) -> CN(C)CCCBr	opening of the three-membered ring with hydrogen	-36.1	-28.1
CN(C)C1CC1N + ClCl (chlorine) -> CN(C)C1(Cl)CC1N + Cl (hydrogen chloride)	chlorination of a saturated carbon	-33.0	-32.2
CN(C)C1CC1N + [H][H] (hydrogen) -> CN(C)CCCN	opening of the three-membered ring with hydrogen	-32.8	-24.4
CN(C)C1CC1N + ClCl (chlorine) -> CN(CCl)C1CC1N + Cl (hydrogen chloride)	chlorination of a saturated carbon	-34.4	-34.1
CN(C)C1CC1N + [H][H] (hydrogen) -> CC(N)CN(C)C	opening of the three-membered ring with hydrogen	-36.3	-28.3